Conformers of Clc1cc2c(o1)CC[C@H]2Cl (calculated, gas phase, atoms numbered as in the SMILES, hydrogens last, machine-learned potential, ±0.4 kJ/mol):

conformer: shape | ΔE (kJ/mol)
- 1: differs in other angles | 0.0
- 2: differs in other angles | 3.0